Computed conformers (gas phase, atoms numbered as in the SMILES, hydrogens last, ±0.4 kJ/mol)

**CC(=O)OCC(C)(C)Cl**

conformer,shape,relative energy (kJ/mol)
1,C1-C2-O4-C5 180°; C2-O4-C5-C6 -180°; O4-C5-C6-C7 -63°,0.0
2,C1-C2-O4-C5 -179°; C2-O4-C5-C6 -105°; O4-C5-C6-C7 -61°,0.5
3,C1-C2-O4-C5 180°; C2-O4-C5-C6 101°; O4-C5-C6-C7 -56°,1.7
4,C1-C2-O4-C5 -179°; C2-O4-C5-C6 179°; O4-C5-C6-C7 178°,1.9
5,C1-C2-O4-C5 0°; C2-O4-C5-C6 -180°; O4-C5-C6-C7 -63°,26.4

**CC(=O)OCC(C)(C)F**

conformer,shape,relative energy (kJ/mol)
1,C1-C2-O4-C5 180°; C2-O4-C5-C6 100°; O4-C5-C6-C7 -178°,0.0
2,C1-C2-O4-C5 180°; C2-O4-C5-C6 -180°; O4-C5-C6-C7 -64°,0.6
3,C1-C2-O4-C5 180°; C2-O4-C5-C6 -180°; O4-C5-C6-C7 -178°,0.9
4,C1-C2-O4-C5 179°; C2-O4-C5-C6 104°; O4-C5-C6-C7 -67°,2.0
5,C1-C2-O4-C5 -176°; C2-O4-C5-C6 112°; O4-C5-C6-C7 -178°,3.4

**CC(=O)OCC(C)(C)N(C)C**

conformer,shape,relative energy (kJ/mol)
1,C1-C2-O4-C5 -172°; C2-O4-C5-C6 103°; O4-C5-C6-C7 174°; C5-C6-N9-C10 -70°,0.0
2,C1-C2-O4-C5 -179°; C2-O4-C5-C6 103°; O4-C5-C6-C7 -54°; C5-C6-N9-C10 76°,2.5
3,C1-C2-O4-C5 -180°; C2-O4-C5-C6 -173°; O4-C5-C6-C7 56°; C5-C6-N9-C10 -74°,3.8
4,C1-C2-O4-C5 -180°; C2-O4-C5-C6 -178°; O4-C5-C6-C7 -178°; C5-C6-N9-C10 -83°,4.8
5,C1-C2-O4-C5 180°; C2-O4-C5-C6 -179°; O4-C5-C6-C7 60°; C5-C6-N9-C10 -64°,6.1

**CC(=O)OCC(C)(C)O**

conformer,shape,relative energy (kJ/mol)
1,C1-C2-O4-C5 -178°; C2-O4-C5-C6 -90°; O4-C5-C6-C7 -62°; C5-C6-O9-H21 34°; hydrogen bond O9-H···O3 2.11 Å,0.0
2,C1-C2-O4-C5 179°; C2-O4-C5-C6 179°; O4-C5-C6-C7 -62°; C5-C6-O9-H21 -57°,1.1
3,C1-C2-O4-C5 179°; C2-O4-C5-C6 103°; O4-C5-C6-C7 -62°; C5-C6-O9-H21 73°,6.5
4,C1-C2-O4-C5 179°; C2-O4-C5-C6 177°; O4-C5-C6-C7 64°; C5-C6-O9-H21 71°,6.5
5,C1-C2-O4-C5 -179°; C2-O4-C5-C6 -104°; O4-C5-C6-C7 -58°; C5-C6-O9-H21 -176°,9.0